**Reaction thermochemistry, computed (gas phase, 298.15 K, ±0.02 eV)**

reaction: heat of reaction (eV)
C=CC(O)CC(=O)O + CN -> C=CC(O)CC(=O)NC + O: -0.317
CC1C=COC1 + Cl -> CC1COCC1Cl: -0.493
O=CCCCCBr -> C=CCCC=O + Br: 0.755